Calculated positions (Å), a relaxed molecule. Atoms in the order of the SMILES, hydrogens last

C=CCCc1cccc(B(O)O)c1

atom x y z
C1 -1.267 1.911 -2.271
C2 -0.136 2.442 -1.814
C3 1.159 1.703 -1.696
C4 1.589 1.501 -0.233
C5 0.648 0.599 0.515
C6 -0.332 1.115 1.359
C7 -1.227 0.271 2.008
C8 -1.150 -1.102 1.813
C9 -0.178 -1.655 0.972
B10 -0.060 -3.194 0.726
O11 -0.893 -4.126 1.279
O12 0.932 -3.646 -0.091
C13 0.710 -0.782 0.336
H14 -1.306 0.883 -2.607
H15 -2.182 2.486 -2.320
H16 -0.135 3.473 -1.473
H17 1.946 2.256 -2.216
H18 1.070 0.730 -2.182
H19 2.593 1.075 -0.218
H20 1.643 2.472 0.264
H21 -0.398 2.186 1.507
H22 -1.982 0.686 2.662
H23 -1.859 -1.736 2.333
H24 -1.572 -3.748 1.839
H25 0.912 -4.601 -0.176
H26 1.470 -1.199 -0.315

Double bond: C1=C2
Aromatic bonds: C5:C6, C5:C13, C6:C7, C7:C8, C8:C9, C9:C13